**Calculated dissociation curves (gas phase, molecules kept rigid in the shapes that they have in contact, zero with the same shapes far apart, ±0.1 kcal/mol)**

CCl and FF, Cl···F:

distance (Å),energy (kcal/mol)
2.62,-0.2
2.82,-1.0
3.02,-1.2
3.22,-1.1
3.42,-0.9
3.72,-0.7
4.02,-0.5
4.52,-0.2
5.02,-0.1
6.02,0.0
7.02,0.0
9.02,0.0

C=C(C)CSC and CNC(C)=O, S···H:

distance (Å),energy (kcal/mol)
2.02,-4.6
2.22,-7.9
2.42,-8.7
2.62,-8.2
2.82,-7.2
3.12,-5.6
3.42,-4.2
3.92,-2.6
4.42,-1.6
5.42,-0.7
6.42,-0.4
8.42,-0.1